Computed positions (Å), relaxed molecules. Atoms in the order of the SMILES, hydrogens last

## CC(C)(C)/C=N\C(=O)Cc1ccc(N)cc1

Bonds of each atom but hydrogen, with their lengths:
C1: C2 1.53, H17 1.09, H18 1.10, H19 1.09
C2: C1 1.53, C3 1.53, C4 1.53, C5 1.51
C3: C2 1.53, H20 1.09, H21 1.09, H22 1.09
C4: C2 1.53, H23 1.09, H24 1.09, H25 1.09
C5: C2 1.51, N6 1.27, H26 1.09
N6: C5 1.27, C7 1.39
C7: N6 1.39, O8 1.21, C9 1.52
O8: C7 1.21
C9: C7 1.52, C10 1.51, H27 1.09, H28 1.09
C10: C9 1.51, C11 1.40, C16 1.39
C11: C10 1.40, C12 1.39, H29 1.08
C12: C11 1.39, C13 1.39, H30 1.08
C13: C12 1.39, N14 1.40, C15 1.40
N14: C13 1.40, H31 1.01, H32 1.01
C15: C13 1.40, C16 1.38, H33 1.08
C16: C10 1.39, C15 1.38, H34 1.08

atom x y z
C1 -1.49 1.25 0.45
C2 -2.06 -0.16 0.27
C3 -3.54 -0.17 0.64
C4 -1.89 -0.61 -1.18
C5 -1.36 -1.03 1.28
N6 -0.56 -2.01 1.15
C7 -0.11 -2.63 -0.01
O8 -0.74 -3.49 -0.58
C9 1.34 -2.32 -0.35
C10 1.74 -0.87 -0.26
C11 1.79 -0.08 -1.41
C12 2.13 1.27 -1.34
C13 2.42 1.86 -0.11
N14 2.70 3.23 -0.02
C15 2.37 1.07 1.04
C16 2.04 -0.27 0.96
H17 -1.59 1.59 1.48
H18 -2.04 1.95 -0.19
H19 -0.44 1.29 0.17
H20 -4.08 0.52 -0.01
H21 -3.69 0.16 1.67
H22 -3.97 -1.16 0.52
H23 -2.42 0.09 -1.82
H24 -0.84 -0.60 -1.47
H25 -2.28 -1.61 -1.34
H26 -1.57 -0.75 2.31
H27 1.95 -2.92 0.33
H28 1.50 -2.71 -1.35
H29 1.58 -0.52 -2.37
H30 2.16 1.86 -2.24
H31 3.25 3.49 0.78
H32 3.08 3.63 -0.87
H33 2.60 1.51 2.00
H34 2.00 -0.87 1.86

## C=C[C@H](CO)C[C@@H](C=C)[C@@H]1CO1

Bonds of each atom but hydrogen, with their lengths:
C1: C2 1.34, H13 1.08, H14 1.08
C2: C1 1.34, C3 1.50, H15 1.08
C3: C2 1.50, C4 1.52, C6 1.53, H16 1.09
C4: C3 1.52, O5 1.41, H17 1.09, H18 1.10
O5: C4 1.41, H19 0.96
C6: C3 1.53, C7 1.53, H20 1.10, H21 1.10
C7: C6 1.53, C8 1.51, C10 1.51, H22 1.09
C8: C7 1.51, C9 1.33, H23 1.08
C9: C8 1.33, H24 1.08, H25 1.09
C10: C7 1.51, C11 1.45, O12 1.42, H26 1.09
C11: C10 1.45, O12 1.43, H27 1.09, H28 1.09
O12: C10 1.42, C11 1.43

atom x y z
C1 0.26 -2.65 -1.24
C2 -0.40 -2.13 -0.20
C3 0.20 -1.21 0.82
C4 0.22 -1.90 2.17
O5 1.01 -3.07 2.18
C6 -0.59 0.10 0.91
C7 -0.51 0.97 -0.35
C8 -1.48 2.12 -0.23
C9 -1.19 3.41 -0.37
C10 0.90 1.44 -0.60
C11 1.38 1.74 -1.94
O12 1.76 0.53 -1.28
H13 1.29 -2.39 -1.43
H14 -0.22 -3.33 -1.93
H15 -1.44 -2.39 -0.05
H16 1.23 -1.00 0.53
H17 0.65 -1.24 2.92
H18 -0.81 -2.13 2.48
H19 0.79 -3.57 1.39
H20 -0.22 0.69 1.76
H21 -1.64 -0.13 1.12
H22 -0.80 0.36 -1.21
H23 -2.50 1.84 0.01
H24 -1.95 4.17 -0.25
H25 -0.19 3.76 -0.61
H26 1.38 1.95 0.23
H27 0.70 1.60 -2.78
H28 2.18 2.46 -2.09

## C#C/C(=C/C=C)C(=O)C(F)F

Bonds of each atom but hydrogen, with their lengths:
C1: C2 1.21, H12 1.06
C2: C1 1.21, C3 1.43
C3: C2 1.43, C4 1.36, C7 1.48
C4: C3 1.36, C5 1.44, H13 1.09
C5: C4 1.44, C6 1.34, H14 1.08
C6: C5 1.34, H15 1.08, H16 1.08
C7: C3 1.48, O8 1.21, C9 1.53
O8: C7 1.21
C9: C7 1.53, F10 1.36, F11 1.34, H17 1.10
F10: C9 1.36
F11: C9 1.34

atom x y z
C1 0.60 2.56 -1.59
C2 0.40 1.57 -0.93
C3 0.15 0.41 -0.13
C4 0.97 -0.67 -0.24
C5 0.87 -1.94 0.44
C6 1.76 -2.91 0.21
C7 -1.02 0.45 0.78
O8 -1.16 -0.28 1.74
C9 -2.09 1.50 0.46
F10 -2.62 1.20 -0.76
F11 -3.07 1.45 1.37
H12 0.77 3.43 -2.18
H13 1.79 -0.58 -0.95
H14 0.06 -2.09 1.14
H15 1.69 -3.86 0.71
H16 2.59 -2.76 -0.47
H17 -1.69 2.52 0.42

## C=C[C@H](CCl)S/C=C/c1ccc(OC)cc1

Bonds of each atom but hydrogen, with their lengths:
C1: C2 1.32, H17 1.08, H18 1.08
C2: C1 1.32, C3 1.49, H19 1.09
C3: C2 1.49, C4 1.52, S6 1.83, H20 1.09
C4: C3 1.52, Cl5 1.78, H21 1.09, H22 1.09
Cl5: C4 1.78
S6: C3 1.83, C7 1.75
C7: S6 1.75, C8 1.35, H23 1.08
C8: C7 1.35, C9 1.47, H24 1.08
C9: C8 1.47, C10 1.39, C16 1.40
C10: C9 1.39, C11 1.40, H25 1.08
C11: C10 1.40, C12 1.39, H26 1.08
C12: C11 1.39, O13 1.35, C15 1.41
O13: C12 1.35, C14 1.41
C14: O13 1.41, H27 1.08, H28 1.09, H29 1.10
C15: C12 1.41, C16 1.38, H30 1.08
C16: C9 1.40, C15 1.38, H31 1.08

atom x y z
C1 -1.61 -2.16 -5.57
C2 -0.55 -2.12 -4.78
C3 -0.42 -1.21 -3.61
C4 0.82 -0.33 -3.69
Cl5 0.67 0.85 -5.02
S6 -0.30 -2.25 -2.11
C7 -0.44 -1.01 -0.88
C8 0.29 -1.04 0.25
C9 0.14 -0.13 1.39
C10 1.11 -0.15 2.39
C11 1.04 0.71 3.49
C12 -0.02 1.60 3.60
O13 -0.20 2.47 4.62
C14 0.77 2.47 5.64
C15 -1.01 1.62 2.60
C16 -0.92 0.77 1.52
H17 -2.46 -1.51 -5.40
H18 -1.67 -2.83 -6.42
H19 0.30 -2.77 -4.98
H20 -1.31 -0.59 -3.52
H21 0.95 0.24 -2.77
H22 1.71 -0.93 -3.87
H23 -1.21 -0.27 -1.04
H24 1.07 -1.78 0.33
H25 1.94 -0.84 2.32
H26 1.81 0.66 4.25
H27 0.46 3.21 6.37
H28 1.76 2.73 5.26
H29 0.83 1.49 6.13
H30 -1.83 2.32 2.71
H31 -1.71 0.79 0.78